Heats of reaction, computed (gas phase, 298.15 K, machine-learned potential, ±0.6 kcal/mol):

reaction: type, heat of reaction (kcal/mol)
CC(C)C1CCC(c2ccccc2)C1 + chlorine (ClCl) = CC(C)(Cl)C1CCC(c2ccccc2)C1 + hydrogen chloride (Cl): chlorination of a saturated carbon, -34.5
CC(C)C1CCC(c2ccccc2)C1 + nitric acid (O[N+](=O)[O-]) = CC(C)C1CCC(c2ccccc2[N+](=O)[O-])C1 + water (O): nitration of the aromatic ring with nitric acid, -27.9
CC(C)C1CCC(c2ccccc2)C1 + chlorine (ClCl) = CC(C)C1CCC(c2ccc(Cl)cc2)C1 + hydrogen chloride (Cl): chlorination of the aromatic ring, -29.7
CC(C)C1CCC(c2ccccc2)C1 + methane (C) = CC1CCC(c2ccccc2)C1 + propane (CCC): exchange of groups with methane, 4.2
CC1CCC(Br)C1 = CC1CC=CC1 + hydrogen bromide (Br): loss of hydrogen bromide, 16.3
CC1CCC(Br)C1 + chlorine (ClCl) = CC1CC(Cl)C(Br)C1 + hydrogen chloride (Cl): chlorination of a saturated carbon, -31.1
CC1CCC(Br)C1 + chlorine (ClCl) = CC1CCC(Cl)(Br)C1 + hydrogen chloride (Cl): chlorination of a saturated carbon, -28.4
CC1CCC(Br)C1 + ammonia (N) = CC1CCC(N)C1 + hydrogen bromide (Br): exchange of bromine for amino, 5.7
CC1CCC(C(C)C)C1 + methane (C) = ethane (CC) + CCC1CCC(C)C1: exchange of groups with methane, 4.3
CC1CCC(C(C)C)C1 + chlorine (ClCl) = CC(C)C1CC(C)C(Cl)C1 + hydrogen chloride (Cl): chlorination of a saturated carbon, -32.3
CC1CCC(C(C)C)C1 + chlorine (ClCl) = CC(C)C1CCC(C)(Cl)C1 + hydrogen chloride (Cl): chlorination of a saturated carbon, -34.5
CC1CCC(C2CC2)C1 + chlorine (ClCl) = CC1CC(Cl)C(C2CC2)C1 + hydrogen chloride (Cl): chlorination of a saturated carbon, -32.1
CC1CCC(C2CC2)C1 + hydrogen ([H][H]) = CCCC1CCC(C)C1: opening of the three-membered ring with hydrogen, -36.0
CC1CCC(C2CC2)C1 + hydrogen ([H][H]) = CC1CCC(C(C)C)C1: opening of the three-membered ring with hydrogen, -37.6
CC1CCC(C2CC2)C1 + chlorine (ClCl) = CC1(Cl)CCC(C2CC2)C1 + hydrogen chloride (Cl): chlorination of a saturated carbon, -34.5
CC1CCC(CO)C1 + methane (C) = CC1CCC(C)C1 + methanol (CO): exchange of groups with methane, 5.9
CC1CCC(CO)C1 = C=C1CCC(C)C1 + water (O): loss of water, 6.1
CC1CCC(CO)C1 + chlorine (ClCl) = CC1(Cl)CCC(CO)C1 + hydrogen chloride (Cl): chlorination of a saturated carbon, -34.8
CC1CCC(CO)C1 + chlorine (ClCl) = CC1CC(CO)CC1Cl + hydrogen chloride (Cl): chlorination of a saturated carbon, -32.6
CC1CCC(N(C)C)C1 + chlorine (ClCl) = CC1CC(Cl)C(N(C)C)C1 + hydrogen chloride (Cl): chlorination of a saturated carbon, -31.6
CC1CCC(N(C)C)C1 + chlorine (ClCl) = CN(C)C1CCC(CCl)C1 + hydrogen chloride (Cl): chlorination of a saturated carbon, -29.1
CCC1CCC(Br)C1 = CCC1C=CCC1 + hydrogen bromide (Br): loss of hydrogen bromide, 16.5
CCC1CCC(Br)C1 + ammonia (N) = CCC1CCC(N)C1 + hydrogen bromide (Br): exchange of bromine for amino, 5.8
CCC1CCC(Br)C1 + chlorine (ClCl) = CCC1CC(Cl)C(Br)C1 + hydrogen chloride (Cl): chlorination of a saturated carbon, -31.1
CCC1CCC(Br)C1 = CCC1CC=CC1 + hydrogen bromide (Br): loss of hydrogen bromide, 16.5
CCC1CCC(C=O)C1 + hydrogen ([H][H]) = CCC1CCC(CO)C1: hydrogenation of the C=O bond, -16.1
CCC1CCC(C=O)C1 + hydroxylamine (NO) = CCC1CCC(C=NO)C1 + water (O): oxime formation, -12.6
CCC1CCC(C=O)C1 + chlorine (ClCl) = CCC1CC(C=O)CC1Cl + hydrogen chloride (Cl): chlorination of a saturated carbon, -32.1
CCC1CCC(C=O)C1 + chlorine (ClCl) = CCC1CC(Cl)C(C=O)C1 + hydrogen chloride (Cl): chlorination of a saturated carbon, -30.9